Acidities, calculated (isolated molecules, 298.15 K, from a machine-learned potential, ±2 kJ/mol):

**CCC=Cc1cccc(OC(C)=O)c1**

ion formed                   atom  deprotonation enthalpy (kJ/mol)
[CH2-]C(=O)Oc1cccc(C=CCC)c1  C     1512.0

**CCC=Cc1cccc(S(C)(=O)=O)c1**

ion formed                      atom  deprotonation enthalpy (kJ/mol)
[CH2-]S(=O)(=O)c1cccc(C=CCC)c1  C     1519.9